## Vibrations (calculated, gas phase, harmonic)

### CC(=O)[C@H]1NC[C@@](C#CN2CCCCCC2)(/N=C\n2cnnn2)N1, C15H22N8O

Vibrational wavenumbers, cm⁻¹: 14, 19, 31, 35, 39, 43, 72, 76, 93, 103, 122, 144, 162, 188, 195, 204, 242, 274, 282, 309, 324, 331, 358, 377, 386, 406, 453, 471, 503, 512, 535, 572, 588, 592, 603, 622, 666, 720, 733, 739, 768, 791, 799, 820, 834, 865, 883, 893, 898, 905, 908, 935, 951, 961, 968, 984, 1000, 1022, 1026, 1033, 1047, 1065, 1075, 1090, 1097, 1108, 1124, 1134, 1147, 1160, 1167, 1202, 1211, 1215, 1217, 1236, 1265, 1277, 1294, 1303, 1319, 1326, 1326, 1341, 1355, 1367, 1383, 1386, 1393, 1395, 1399, 1403, 1409, 1427, 1465, 1472, 1475, 1478, 1483, 1490, 1494, 1496, 1498, 1500, 1503, 1508, 1515, 1727, 1783, 2260, 3016, 3020, 3023, 3023, 3035, 3037, 3048, 3050, 3051, 3071, 3074, 3078, 3086, 3098, 3102, 3121, 3144, 3168, 3182, 3311, 3492, 3508
Zero-point energy: 10.410 eV
Entropy at 298.15 K (vibrations below 60 cm^-1 counted as 60): 665.1 J/(mol K)
Rotational constants (GHz): 0.396, 0.153, 0.129

### COC1=CCC[C@H]1CN, C7H13NO

Vibrational wavenumbers, cm⁻¹: 81, 108, 147, 208, 215, 241, 255, 280, 307, 447, 498, 602, 669, 736, 775, 804, 838, 881, 920, 940, 989, 1011, 1053, 1060, 1103, 1132, 1166, 1185, 1191, 1206, 1238, 1265, 1290, 1301, 1326, 1342, 1371, 1398, 1426, 1478, 1485, 1500, 1509, 1515, 1516, 1652, 1697, 2996, 3020, 3039, 3047, 3062, 3070, 3076, 3086, 3118, 3157, 3214, 3499, 3588
Zero-point energy: 5.352 eV
Entropy at 298.15 K (vibrations below 60 cm^-1 counted as 60): 394.2 J/(mol K)
Rotational constants (GHz): 2.229, 1.397, 1.086

### O=C(/C=C/CO)OCc1ccc(Cl)cc1, C11H11ClO3

Vibrational wavenumbers, cm⁻¹: 20, 26, 49, 72, 100, 114, 154, 201, 229, 244, 259, 303, 317, 326, 388, 415, 419, 468, 562, 596, 643, 666, 695, 741, 753, 821, 844, 848, 866, 928, 935, 969, 982, 989, 1006, 1026, 1037, 1044, 1119, 1126, 1135, 1190, 1198, 1219, 1244, 1284, 1306, 1317, 1330, 1348, 1390, 1410, 1420, 1441, 1493, 1497, 1532, 1623, 1648, 1715, 1774, 3012, 3079, 3090, 3151, 3165, 3180, 3201, 3213, 3215, 3215, 3837
Zero-point energy: 5.466 eV
Entropy at 298.15 K (vibrations below 60 cm^-1 counted as 60): 510.7 J/(mol K)
Rotational constants (GHz): 1.056, 0.191, 0.181